Relaxed molecules: calculated positions (Å); atoms in the order of the SMILES, hydrogens last

16
C4H9NO2
C 1.770 -2.084 0.940
O 1.006 -1.471 -0.085
C 0.601 -0.198 0.235
C -0.602 0.220 -0.164
O -1.456 -0.603 -0.840
C -1.129 1.601 0.027
N -1.363 2.349 -1.206
H 2.094 -3.048 0.563
H 2.646 -1.477 1.180
H 1.171 -2.221 1.841
H 1.303 0.439 0.756
H -1.008 -1.451 -0.943
H -2.077 1.545 0.565
H -0.434 2.159 0.652
H -2.020 1.840 -1.784
H -0.502 2.399 -1.737

SMILES: CO/C=C(\O)CN

---

12
C5H5ClO
C 1.312 -0.659 -1.852
C 0.846 -0.180 -0.691
C -0.564 -0.266 -0.366
C -1.185 0.156 0.754
C -0.498 0.800 1.879
O 0.659 1.045 2.008
Cl -1.648 1.238 3.182
H 2.361 -0.599 -2.103
H 0.651 -1.121 -2.573
H 1.510 0.278 0.026
H -1.191 -0.725 -1.122
H -2.250 0.031 0.861

SMILES: C=C/C=C\C(=O)Cl

---

18
C10H6FN
N 3.288 -2.880 -3.302
C 2.457 -2.158 -2.933
C 1.474 -1.302 -2.499
C 0.606 -0.549 -2.124
C -0.438 0.353 -1.646
C -0.486 0.415 -0.135
C 0.280 1.352 0.555
C 0.255 1.406 1.943
C -0.545 0.507 2.624
F -0.579 0.556 3.963
C -1.315 -0.437 1.971
C -1.278 -0.477 0.582
H -0.256 1.346 -2.058
H -1.398 0.015 -2.038
H 0.900 2.047 0.007
H 0.838 2.130 2.493
H -1.927 -1.119 2.542
H -1.874 -1.210 0.055

SMILES: N#CC#CCc1ccc(F)cc1

---

30
C14H15N
C -0.043 0.847 2.045
C -0.985 -0.162 1.386
C -1.330 -1.269 2.344
C -0.909 -2.529 2.216
C -0.015 -2.991 1.102
C 0.621 -1.815 0.370
C -0.439 -0.759 0.069
C 0.003 0.322 -0.885
C 1.342 0.678 -1.047
C 1.710 1.703 -1.908
C 0.732 2.390 -2.627
C 1.109 3.446 -3.522
N 1.412 4.299 -4.244
C -0.612 2.042 -2.481
C -0.962 1.018 -1.616
H 0.925 0.397 2.261
H 0.115 1.718 1.412
H -0.465 1.186 2.991
H -1.911 0.370 1.143
H -1.953 -1.001 3.190
H -1.219 -3.266 2.947
H -0.595 -3.596 0.398
H 0.757 -3.650 1.501
H 1.092 -2.152 -0.555
H 1.409 -1.389 0.995
H -1.281 -1.277 -0.403
H 2.111 0.154 -0.497
H 2.749 1.972 -2.028
H -1.366 2.570 -3.047
H -2.005 0.745 -1.511

SMILES: C[C@@H]1C=CCC[C@@H]1c1ccc(C#N)cc1